## Computed heats of reaction (isolated molecules, 298.15 K, ±3 kJ/mol)

reaction,heat of reaction (kJ/mol),Gibbs energy of reaction (kJ/mol)
CCCC(=O)NCCN + C -> CCCC(=O)NCC + CN,25.3,15.5
CCCC(=O)NCCN + ClCl -> CC(Cl)CC(=O)NCCN + Cl,-134.4,-130.3
CCCC(=O)NCCN + C -> CC + CCC(=O)NCCN,12.7,7.7
CCCC(=O)NCCN + O -> CCCC(=O)O + NCCN,28.8,23.1
O=C1CC(F)CCN1S + ClCl -> O=C1CC(F)C(Cl)CN1S + Cl,-117.1,-114.8
CSC1(C#N)CCCO1 + C -> C#N + CSC1(C)CCCO1,13.3,11.2
CSC1(C#N)CCCO1 + OO -> CS(=O)C1(C#N)CCCO1 + O,-214.2,-207.6
CSC1(C#N)CCCO1 + O -> CSC1(C(N)=O)CCCO1,-93.0,-44.7
CSC1(C#N)CCCO1 + ClCl -> CSC1(C#N)CC(Cl)CO1 + Cl,-117.7,-114.2
OB(O)C1COOO1 + ClCl -> OB(O)C1OOOC1Cl + Cl,-118.8,-115.7
OB(O)C1COOO1 + ClCl -> OB(O)C1(Cl)COOO1 + Cl,-127.9,-124.7
CC(C)CC(C)C(N)=O + O -> CC(C)CC(C)C(=O)O + N,3.8,5.9
CC(C)CC(C)C(N)=O + C -> CC(C)C + CC(C)C(N)=O,11.6,4.6
CC(C)CC(C)C(N)=O + ClCl -> CC(C)CC(C)(Cl)C(N)=O + Cl,-130.9,-123.2
CC(C)CC(C)C(N)=O + C -> CC(C)CC(C)C + NC=O,37.4,31.3
CC(C=O)CCl + O -> CC(C=O)CO + Cl,17.7,22.2
CC(C=O)CCl + [H][H] -> CC(CO)CCl,-76.6,-39.5
CC(C=O)CCl + C#N -> CC(CCl)C(O)C#N,-60.6,-13.4
CC(C=O)CCl + CN -> CN=CC(C)CCl + O,-24.2,-18.3
NC(=O)c1ccc(S)s1 + C -> Cc1ccc(S)s1 + NC=O,32.1,21.4
NC(=O)c1ccc(S)s1 + O[N+](=O)[O-] -> NC(=O)c1cc([N+](=O)[O-])c(S)s1 + O,-119.8,-111.8
NC(=O)c1ccc(S)s1 + O[N+](=O)[O-] -> NC(=O)c1sc(S)cc1[N+](=O)[O-] + O,-108.5,-100.9
NC(=O)c1ccc(S)s1 + ClCl -> NC(=O)c1cc(Cl)c(S)s1 + Cl,-115.0,-114.1